**Calculated conformers (gas phase, atoms numbered as in the SMILES, hydrogens last, ±0.4 kJ/mol)**

C[C@H](CF)[C@@]1(S(C)(=O)=O)CC[C@@](N)([Si](C)(C)C)C1:

conformer	shape	energy above the lowest (kJ/mol)
1	C1-C2-C3-F4 -54°; C1-C2-C5-S6 -55°; C2-C5-S6-C7 80°; C11-C12-N13-H32 -68°; C11-C12-Si14-C15 -175°; hydrogen bond N13-H···O9 2.23 Å	0.00
2	C1-C2-C3-F4 136°; C1-C2-C5-S6 -179°; C2-C5-S6-C7 52°; C11-C12-N13-H32 -68°; C11-C12-Si14-C15 169°; hydrogen bond N13-H···O8 2.10 Å	1.68
3	C1-C2-C3-F4 70°; C1-C2-C5-S6 73°; C2-C5-S6-C7 -176°; C11-C12-N13-H32 -178°; C11-C12-Si14-C15 175°	2.55
4	C1-C2-C3-F4 72°; C1-C2-C5-S6 62°; C2-C5-S6-C7 173°; C11-C12-N13-H32 180°; C11-C12-Si14-C15 177°	4.79
5	C1-C2-C3-F4 71°; C1-C2-C5-S6 70°; C2-C5-S6-C7 74°; C11-C12-N13-H32 49°; C11-C12-Si14-C15 168°; hydrogen bond N13-H···O9 2.11 Å	5.26

C[C@H](CF)[C@H]1C[C@H](OC(F)(F)F)C[C@@H](SC(=O)O)C1:

conformer	shape	energy above the lowest (kJ/mol)
1	C1-C2-C3-F4 160°; C1-C2-C5-C6 169°; C6-C7-O8-C9 110°; C7-O8-C9-F10 -178°; C13-C14-S15-C16 -76°; C2 on C5 equatorial; O8 on C7 axial; S15 on C14 equatorial	0.00
2	C1-C2-C3-F4 65°; C1-C2-C5-C6 72°; C6-C7-O8-C9 105°; C7-O8-C9-F10 -178°; C13-C14-S15-C16 64°; C2 on C5 equatorial; O8 on C7 axial; S15 on C14 equatorial	0.38
3	C1-C2-C3-F4 65°; C1-C2-C5-C6 72°; C6-C7-O8-C9 172°; C7-O8-C9-F10 -42°; C13-C14-S15-C16 64°; C2 on C5 equatorial; O8 on C7 axial; S15 on C14 equatorial	3.16
4	C1-C2-C3-F4 -179°; C1-C2-C5-C6 79°; C6-C7-O8-C9 135°; C7-O8-C9-F10 -63°; C13-C14-S15-C16 -77°; C2 on C5 equatorial; O8 on C7 axial; S15 on C14 equatorial	6.51
5	C1-C2-C3-F4 -59°; C1-C2-C5-C6 -73°; C6-C7-O8-C9 104°; C7-O8-C9-F10 -177°; C13-C14-S15-C16 -76°; C2 on C5 equatorial; O8 on C7 axial; S15 on C14 equatorial	12.31

C[C@H](CF)[C@H]1C[C@@H](OC(F)(F)F)C[C@H](SC(=O)O)C1:

conformer	shape	energy above the lowest (kJ/mol)
1	C1-C2-C3-F4 57°; C1-C2-C5-C6 -180°; C6-C7-O8-C9 -134°; C7-O8-C9-F10 -178°; C13-C14-S15-C16 77°; C2 on C5 equatorial; O8 on C7 equatorial; S15 on C14 axial	0.00
2	C1-C2-C3-F4 65°; C1-C2-C5-C6 72°; C6-C7-O8-C9 -106°; C7-O8-C9-F10 -63°; C13-C14-S15-C16 77°; C2 on C5 equatorial; O8 on C7 equatorial; S15 on C14 axial	0.53
3	C1-C2-C3-F4 160°; C1-C2-C5-C6 171°; C6-C7-O8-C9 -106°; C7-O8-C9-F10 57°; C13-C14-S15-C16 159°; C2 on C5 equatorial; O8 on C7 equatorial; S15 on C14 axial	1.22
4	C1-C2-C3-F4 65°; C1-C2-C5-C6 72°; C6-C7-O8-C9 -106°; C7-O8-C9-F10 177°; C13-C14-S15-C16 78°; C2 on C5 equatorial; O8 on C7 equatorial; S15 on C14 axial	11.33
5	C1-C2-C3-F4 -61°; C1-C2-C5-C6 60°; C6-C7-O8-C9 42°; C7-O8-C9-F10 167°; C13-C14-S15-C16 79°; C2 on C5 equatorial; O8 on C7 equatorial; S15 on C14 axial	12.92

C[C@H](CF)[C@H]1NCS[C@@H](N)[C@H]1S/C=N/O:

conformer	shape	energy above the lowest (kJ/mol)
1	C1-C2-C3-F4 -61°; C1-C2-C5-N6 179°; S8-C9-N10-H27 -59°; C9-C11-S12-C13 -133°; C11-S12-C13-N14 -139°; C2 on C5 equatorial; N10 on C9 equatorial; S12 on C11 axial	0.00
2	C1-C2-C3-F4 -60°; C1-C2-C5-N6 -174°; S8-C9-N10-H27 64°; C9-C11-S12-C13 -105°; C11-S12-C13-N14 7°; C2 on C5 equatorial; N10 on C9 equatorial; S12 on C11 axial	3.54
3	C1-C2-C3-F4 -61°; C1-C2-C5-N6 -178°; S8-C9-N10-H27 -56°; C9-C11-S12-C13 82°; C11-S12-C13-N14 123°; C2 on C5 equatorial; N10 on C9 equatorial; S12 on C11 axial	8.48
4	C1-C2-C3-F4 -179°; C1-C2-C5-N6 -52°; S8-C9-N10-H27 -61°; C9-C11-S12-C13 -128°; C11-S12-C13-N14 -142°; C2 on C5 equatorial; N10 on C9 equatorial; S12 on C11 axial	9.94

C[C@H](CF)[C@H]1NCS[C@@H](N)[C@@H]1S/C=N/O:

conformer	shape	energy above the lowest (kJ/mol)
1	C1-C2-C3-F4 -67°; C1-C2-C5-N6 49°; S8-C9-N10-H27 -168°; C9-C11-S12-C13 100°; C11-S12-C13-N14 -2°; C2 on C5 equatorial; N10 on C9 equatorial; S12 on C11 equatorial	0.00
2	C1-C2-C3-F4 -175°; C1-C2-C5-N6 76°; S8-C9-N10-H27 -176°; C9-C11-S12-C13 -70°; C11-S12-C13-N14 0°; C2 on C5 equatorial; N10 on C9 equatorial; S12 on C11 equatorial	3.34
3	C1-C2-C3-F4 58°; C1-C2-C5-N6 56°; S8-C9-N10-H27 -55°; C9-C11-S12-C13 96°; C11-S12-C13-N14 0°; C2 on C5 equatorial; N10 on C9 equatorial; S12 on C11 equatorial	5.50
4	C1-C2-C3-F4 61°; C1-C2-C5-N6 61°; S8-C9-N10-H27 -180°; C9-C11-S12-C13 -70°; C11-S12-C13-N14 2°; C2 on C5 equatorial; N10 on C9 equatorial; S12 on C11 equatorial	9.42

C[C@H](CF)c1c(OC(F)(F)F)oc(N(CNO)B(O)O)c1B(O)O:

conformer	shape	energy above the lowest (kJ/mol)
1	C1-C2-C3-F4 60°; C1-C2-C5-C6 -118°; C5-C6-O7-C8 -96°; C6-O7-C8-F9 -57°; O12-C13-N14-C15 66°	0.00
2	C1-C2-C3-F4 61°; C1-C2-C5-C6 20°; C5-C6-O7-C8 103°; C6-O7-C8-F9 63°; O12-C13-N14-C15 -58°	3.16
3	C1-C2-C3-F4 177°; C1-C2-C5-C6 26°; C5-C6-O7-C8 105°; C6-O7-C8-F9 -177°; O12-C13-N14-C15 -51°	10.49
4	C1-C2-C3-F4 59°; C1-C2-C5-C6 -131°; C5-C6-O7-C8 -97°; C6-O7-C8-F9 65°; O12-C13-N14-C15 -89°; hydrogen bond O17-H···O23 2.16 Å	11.25
5	C1-C2-C3-F4 -175°; C1-C2-C5-C6 -84°; C5-C6-O7-C8 -103°; C6-O7-C8-F9 61°; O12-C13-N14-C15 -120°	15.99